## Acidities of CS(=O)(=O)C1CCC1=O, calculated (isolated molecules, 298.15 K, ±0.02 eV)

| ion formed | atom | deprotonation enthalpy (eV) |
| --- | --- | --- |
| CS(=O)(=O)[C-]1CCC1=O | C | 14.785 |
| CS(=O)(=O)C1C[CH-]C1=O | C | 15.065 |
| [CH2-]S(=O)(=O)C1CCC1=O | C | 15.608 |